**Geometry (calculated, gas phase, Å, at the energy minimum)**

24
C9H11F2NO
F -0.0964 5.6080 1.8074
C -0.8863 0.8452 -0.4822
H -1.7551 0.7319 -1.1203
C -0.5432 2.0997 -0.1137
C -0.5114 -3.9780 -0.7879
H -0.5354 4.8188 0.0392
C 0.3200 4.9314 0.6991
H 1.1748 1.6070 1.1073
H -0.3274 -6.0528 -0.3927
H 0.7627 -2.7887 0.3060
N -0.0535 -2.7814 -0.2798
H 1.0784 -5.3313 -1.1754
H 1.8416 3.7920 1.7396
F 1.2216 5.7416 0.0745
C 0.5856 2.4335 0.7315
O -1.4886 -4.0404 -1.5025
H 0.6605 -0.3481 0.5118
C 0.3157 -5.1793 -0.4125
C -0.2151 -0.3821 -0.1249
H -1.1616 2.9058 -0.4821
C 0.9786 3.6632 1.1002
C -0.6541 -1.5693 -0.5769
H -1.5196 -1.6660 -1.2164
H 0.8081 -5.0608 0.5507

Structure: CC(=O)N/C=C/C=C\C=C/C(F)F

19
C5H7F3O3S
H 0.6783 -0.1074 -2.5981
C -0.6886 -0.1821 0.6172
C 3.1288 0.7015 -1.2003
C -2.5782 -0.4062 1.9980
H -0.3709 0.8038 0.9338
O -2.1225 -0.3327 0.7375
H 3.8971 1.4313 -0.9565
H -1.8668 -1.6000 -0.8590
F -3.8946 -0.4873 1.9546
H 3.1299 -0.1155 -0.4826
F -2.1130 -1.4831 2.6412
S 1.5519 1.5567 -1.0827
O -1.0879 -1.4363 -1.4017
C 0.5493 0.1891 -1.5646
F -2.2370 0.6563 2.7238
H 3.2665 0.3342 -2.2155
O 1.3461 1.8513 0.3564
H -0.2056 -0.9457 1.2280
C -0.3829 -0.4278 -0.8296

Structure: C[S@](=O)/C=C(/O)COC(F)(F)F

19
C5H7F3O3S
F -3.1749 -1.2054 -2.2102
S 2.3121 -0.9577 0.8979
H 0.2640 -1.4463 -0.3454
C 1.6310 -1.2733 2.5286
H -1.4440 1.6666 -0.3525
C 0.8078 -0.6082 0.0596
O 1.0244 1.7640 0.2453
H 0.9748 -2.1395 2.4689
F -2.3150 0.4878 -3.2277
C -2.6109 -0.0265 -2.0305
C -0.8190 1.0035 -0.9499
C 0.4066 0.6532 -0.1663
H 1.8961 1.4877 0.6240
O 3.0520 0.3449 1.0150
H 2.4685 -1.4767 3.1920
H 1.0839 -0.3901 2.8500
O -1.5261 -0.1962 -1.2630
F -3.5081 0.7923 -1.4724
H -0.5233 1.5201 -1.8634

Structure: C[S@](=O)/C=C(\O)COC(F)(F)F

59
C20H36N2S
H -3.6380 1.2435 2.8853
C 2.2856 2.1237 -3.8075
H -0.5369 0.0477 -0.4295
C 3.4182 0.6729 0.8161
H -2.1915 -0.5796 4.8156
C 3.2915 0.5272 -2.1325
S 4.8156 -0.4738 0.8037
H 2.0301 2.2684 -4.8584
H 5.9678 -1.3897 -0.9852
H 2.9849 2.9215 -3.5388
H 2.2561 -0.9739 0.1560
H 2.3391 -0.0282 -3.9818
C 5.2751 -0.5483 -0.9429
H 3.9023 0.7473 -4.1867
H -4.2976 0.1229 4.0622
H 1.3066 -0.1655 -1.7913
H -2.3564 -2.5196 0.5950
H -1.4196 1.1355 1.6351
C -0.2259 -0.2526 0.5815
N 1.0055 0.3942 1.0098
H -1.1365 -1.5774 2.9443
C 4.1384 -0.7393 -1.9423
H 5.8372 0.3498 -1.2060
H 3.5193 -1.5920 -1.6555
C -4.1900 -1.8954 -0.3688
H -0.0334 -1.3292 0.5437
H -4.2394 -2.7941 -0.9857
N -5.0305 -0.8795 1.6906
H 3.7181 1.6391 0.4075
H -6.1692 -2.1191 0.4581
C -1.3602 0.0420 1.5528
C -1.0930 -0.4849 2.9594
C 1.3478 1.9388 -1.4745
C 2.1553 0.1137 0.1511
C -2.7520 -1.6354 0.0837
H 0.6017 3.2345 -3.0351
H -4.8986 -2.9736 1.3459
C 1.9867 0.5575 -1.3223
C -3.6711 -0.7776 2.2049
C 1.0401 2.2401 -2.9384
C 2.9764 0.7803 -3.6078
C -3.5150 0.2449 3.3103
H -4.5236 -1.0556 -0.9824
H 0.8553 1.3956 1.0688
C -5.1410 -2.0414 0.8111
C -2.7385 -0.4402 1.0363
H -3.3552 -1.7560 2.6099
H -1.7774 1.0466 4.3217
H -5.6746 -0.9819 2.4656
H 4.5972 -0.9964 -2.9012
H 3.2125 0.8094 1.8775
H 2.0280 2.7009 -1.0767
H 0.4247 2.0040 -0.8963
H -0.0829 -0.2184 3.2653
H -3.2120 0.3945 0.5087
H 0.2879 1.5269 -3.2896
C -2.1231 0.0808 3.9499
H -2.1231 -1.4627 -0.7904
H 3.9013 1.3770 -1.7998

Structure: C1CC[C@H]2[C@H](C1)CCSC[C@H]2NC[C@@H]1CCC[C@H]2NCCC[C@H]12